Calculated acidities (gas phase, 298.15 K, machine-learned potential, ±2 kJ/mol)

CCOC(C)c1ncc(C#Cc2ccn[nH]2)cc1COC

ion formed                         atom  deprotonation enthalpy (kJ/mol)
CCOC(C)c1ncc(C#Cc2ccn[n-]2)cc1COC  N     1428.8

CCOC(CO)c1ncco1

ion formed          atom  deprotonation enthalpy (kJ/mol)
CCOC(C[O-])c1ncco1  O     1545.0

CCOC(F)(F)Sc1nc([N+](=O)[O-])c([N+](=O)[O-])nc1S(N)(=O)=O

ion formed                                                     atom  deprotonation enthalpy (kJ/mol)
CCOC(F)(F)Sc1nc([N+](=O)[O-])c([N+](=O)[O-])nc1S([NH-])(=O)=O  N     1340.0

CCOC(N)(CO)Cc1nsc(O)n1

ion formed                 atom  deprotonation enthalpy (kJ/mol)
CCOC(N)(CO)Cc1nsc([O-])n1  O     1328.1
CCOC(N)(C[O-])Cc1nsc(O)n1  O     1523.6

CCOC(N)C1CCCC(Cl)CC1

ion formed                atom  deprotonation enthalpy (kJ/mol)
CCOC([NH-])C1CCCC(Cl)CC1  N     1584.1